Geometry of CN(C)[C@H]1CN(Cc2ccccc2)CCO1, C13H20N2O, computed (gas phase, Å, at the energy minimum)

36
C13H20N2O
C 4.175 -1.870 -0.343
N 3.185 -1.106 -1.089
C 2.972 -1.708 -2.399
C 1.994 -0.904 -0.326
C 1.062 0.132 -0.930
N -0.083 0.324 -0.049
C -0.964 1.357 -0.573
C -2.050 1.730 0.401
C -1.730 2.030 1.726
C -2.724 2.391 2.626
C -4.053 2.460 2.213
C -4.379 2.162 0.896
C -3.380 1.796 -0.003
C -0.786 -0.942 0.110
C 0.163 -1.972 0.680
O 1.295 -2.140 -0.153
H 5.112 -1.875 -0.899
H 3.865 -2.907 -0.170
H 4.352 -1.392 0.619
H 2.579 -2.728 -2.334
H 2.287 -1.107 -2.991
H 3.927 -1.736 -2.922
H 2.294 -0.542 0.665
H 1.600 1.075 -1.028
H 0.736 -0.192 -1.930
H -0.347 2.233 -0.785
H -1.421 1.046 -1.527
H -0.699 1.963 2.044
H -2.465 2.619 3.650
H -4.826 2.739 2.914
H -5.408 2.208 0.568
H -3.638 1.554 -1.026
H -1.629 -0.799 0.786
H -1.176 -1.299 -0.858
H 0.480 -1.657 1.681
H -0.320 -2.945 0.751

Rotational constants (GHz): 1.611, 0.220, 0.216